Electron affinities of radicals, computed (gas phase, 298.15 K, ±0.6 kcal/mol):

radical: anion; electron affinity (kcal/mol)
CN(C)C1=N[N]N=C1: CN(C)c1cn[n-]n1; 57.4
[CH2]S(=O)(=O)c1cccc(SCc2cnc(N(C)C)cn2)c1: [CH2-]S(=O)(=O)c1cccc(SCc2cnc(N(C)C)cn2)c1; 61.5